**Enthalpies of isomers (calculated, isolated molecules, 298.15 K, ±0.3 kcal/mol)**

C9H18N5O3P:

| isomer | relative enthalpy (kcal/mol) |
| --- | --- |
| C[P@@](CNO)[C@H]1CC[C@@H]([C@H](O)c2nc(N)no2)N1 | 0.0 |
| C[P@@](CNO)[C@@H]1CC[C@H]([C@H](O)c2nc(N)no2)N1 | 1.9 |
| C[P@@](CNO)[C@@H]1CC[C@@H]([C@H](O)c2nc(N)no2)N1 | 3.5 |
| C[P@@](CNO)[C@@H]1CC[C@H]([C@@H](O)c2nc(N)no2)N1 | 3.7 |

C14H17N3S:

| isomer | relative enthalpy (kcal/mol) |
| --- | --- |
| C(#C[C@@H]1C[C@@H]2NCCCS[C@@H]2C1)c1ccnnc1 | 0.0 |
| C(#C[C@H]1C[C@@H]2NCCCS[C@@H]2C1)c1ccnnc1 | 1.3 |
| C(#C[C@@H]1C[C@@H]2NCCCS[C@H]2C1)c1ccnnc1 | 1.8 |
| C(#C[C@@H]1C[C@H]2NCCCS[C@@H]2C1)c1ccnnc1 | 3.2 |

C16H18Cl2N4O:

| isomer | relative enthalpy (kcal/mol) |
| --- | --- |
| O=C(Nc1ccc2n[nH]cc2c1)[C@@]1(Cl)[C@H](Cl)CC[C@@H]2CCN[C@H]21 | 0.0 |
| O=C(Nc1ccc2n[nH]cc2c1)[C@@]1(Cl)[C@@H]2NCC[C@H]2CC[C@@H]1Cl | 2.4 |
| O=C(Nc1ccc2n[nH]cc2c1)[C@@]1(Cl)[C@H](Cl)CC[C@H]2CCN[C@H]21 | 3.2 |
| O=C(Nc1ccc2n[nH]cc2c1)[C@]1(Cl)[C@@H]2NCC[C@@H]2CC[C@@H]1Cl | 6.4 |